# Isomers (calculated, gas phase, 298.15 K, ±0.01 eV)

## C12H16FN5O5

isomer                                                       ΔH relative to the lowest isomer listed (eV)
COC(=O)c1noc(N[C@@H]2CC[C@H]3NC[C@@H](F)[C@]3(C(N)=O)O2)n1   0.327
COC(=O)c1noc(N[C@@H]2CC[C@H]3NC[C@@H](F)[C@@]3(C(N)=O)O2)n1  0.183
COC(=O)c1noc(N[C@@H]2CC[C@@H]3NC[C@H](F)[C@]3(C(N)=O)O2)n1   0.271
COC(=O)c1noc(N[C@@H]2CC[C@@H]3NC[C@@H](F)[C@]3(C(N)=O)O2)n1  0.000

## C11H13NO2

isomer                      ΔH relative to the lowest isomer listed (eV)
C/N=C(/Cc1ccc(C)cc1)C(=O)O  0.219
C/N=C(\Cc1ccc(C)cc1)C(=O)O  0.000

## C7H11FO

isomer                 ΔH relative to the lowest isomer listed (eV)
O[C@@H](/C=C/CF)C1CC1  0.000
O[C@@H](/C=C\CF)C1CC1  0.098

## C14H19N3

isomer                                 ΔH relative to the lowest isomer listed (eV)
c1ccc(/N=N/[C@@]23CCCN[C@@H]2CCC3)cc1  0.000
c1ccc(/N=N/[C@@]23CCCN[C@H]2CCC3)cc1   0.040

## C4H7NO3

isomer                     ΔH relative to the lowest isomer listed (eV)
N[C@@H](C(=O)O)[C@H]1CO1   0.000
N[C@@H](C(=O)O)[C@@H]1CO1  0.037

## C12H18N2O5

isomer                                                 ΔH relative to the lowest isomer listed (eV)
CC(=O)N[C@@H]1C[C@@]2(C(=O)O)CCCO[C@@H]2[C@@H]1C(N)=O  0.403
CC(=O)N[C@@H]1C[C@@]2(C(=O)O)CCCO[C@H]2[C@@H]1C(N)=O   0.123
CC(=O)N[C@@H]1C[C@@]2(C(=O)O)CCCO[C@@H]2[C@H]1C(N)=O   0.000
CC(=O)N[C@@H]1C[C@@]2(C(=O)O)CCCO[C@H]2[C@H]1C(N)=O    0.173

## C8H15NO

isomer                    ΔH relative to the lowest isomer listed (eV)
C1C[C@@H]2CCNCO[C@H]2C1   0.066
C1C[C@@H]2CCNCO[C@@H]2C1  0.000

## C11H14O2S

isomer                       ΔH relative to the lowest isomer listed (eV)
C=C[C@@H](CCO)O/C=C\c1cccs1  0.000
C=C[C@@H](CCO)O/C=C/c1cccs1  0.000